Distorted molecules: computed positions (Å), displacements from the relaxed shape (Å), forces (eV/Å, ±0.009) and work on the way back, half of force times distance (eV); atoms in the order of the SMILES, hydrogens last

N/C=C/C=C/CO

N1: at (0.795, -0.404, 3.412); moved by (0.015, 0.011, -0.007); force (0.166, -0.710, 1.015); work (0.006)
C2: at (0.830, 0.067, 2.133); moved by (0.016, 0.009, 0.016); force (-1.176, -0.791, -2.254); work (0.031)
C3: at (0.130, -0.449, 1.054); moved by (-0.018, 0.015, -0.019); force (0.958, 0.331, 2.043); work (0.026)
C4: at (0.162, 0.172, -0.241); moved by (-0.001, 0.023, -0.004); force (-0.583, -1.174, 0.545); work (0.014)
C5: at (-0.472, -0.343, -1.293); moved by (0.001, -0.014, 0.024); force (0.124, 1.107, -1.721); work (0.028)
C6: at (-0.444, 0.328, -2.671); moved by (-0.009, -0.012, -0.022); force (-0.347, 1.657, 2.388); work (0.035)
O7: at (-1.746, 0.725, -3.096); moved by (-0.015, -0.015, -0.006); force (-0.119, 0.143, 0.127); work (0.001)
H8: at (1.619, -0.237, 3.980); moved by (0.009, 0.008, 0.020); force (-0.368, -0.056, -0.287); work (0.005)
H9: at (0.431, -1.349, 3.529); moved by (-0.015, 0.010, 0.005); force (0.192, 0.537, -0.077); work (-0.001)
H10: at (1.419, 0.945, 1.967); moved by (0.027, -0.020, -0.020); force (0.268, 0.432, 0.091); work (0.002)
H11: at (-0.439, -1.372, 1.194); moved by (-0.009, 0.000, -0.010); force (0.077, 0.287, -0.111); work (0.000)
H12: at (0.727, 1.056, -0.329); moved by (-0.018, -0.005, 0.010); force (0.655, 1.036, -0.236); work (0.010)
H13: at (-1.080, -1.217, -1.212); moved by (-0.012, 0.015, 0.029); force (-0.257, -0.525, 0.118); work (0.001)
H14: at (0.255, 1.215, -2.630); moved by (0.010, 0.018, -0.016); force (-0.596, -0.870, -0.099); work (0.010)
H15: at (-0.138, -0.333, -3.405); moved by (-0.062, 0.008, 0.015); force (0.829, -1.287, -1.443); work (0.042)
H16: at (-2.155, 1.237, -2.391); moved by (-0.029, -0.012, -0.012); force (0.177, -0.118, -0.097); work (0.001)

Sum of the work: 0.209 eV. Energy above the relaxed shape: 0.211 eV

N#CC/C=C\C=N\c1ccco1

N1: at (4.535, 2.107, -1.416); moved by (0.000, 0.000, 0.000); force (0.077, 0.018, 0.020); work (0.000)
C2: at (3.432, 1.857, -1.650); moved by (0.000, 0.000, 0.000); force (-0.118, 0.033, -0.017); work (0.000)
C3: at (2.027, 1.558, -1.944); moved by (0.000, 0.000, 0.000); force (0.091, -0.109, -0.021); work (0.000)
C4: at (1.102, 2.418, -1.127); moved by (0.000, 0.000, 0.000); force (0.074, -0.667, -0.054); work (0.000)
C5: at (0.144, 1.979, -0.298); moved by (0.000, 0.000, 0.000); force (-0.260, 6.192, 0.042); work (0.000)
C6: at (-0.342, 0.832, 0.129); moved by (-0.178, 0.239, 0.135); force (9.267, -7.413, -7.354); work (2.207)
N7: at (-1.136, 0.326, 0.794); moved by (0.000, 0.000, 0.000); force (-8.351, -2.268, 6.877); work (0.000)
C8: at (-1.432, -0.976, 1.086); moved by (0.000, 0.000, 0.000); force (0.207, 0.162, -0.175); work (0.000)
C9: at (-2.411, -1.473, 1.896); moved by (0.000, 0.000, 0.000); force (0.063, 0.058, -0.046); work (0.000)
C10: at (-2.285, -2.894, 1.855); moved by (0.000, 0.000, 0.000); force (-0.024, 0.052, 0.009); work (0.000)
C11: at (-1.244, -3.155, 1.026); moved by (0.000, 0.000, 0.000); force (0.048, 0.220, -0.039); work (0.000)
O12: at (-0.707, -2.003, 0.542); moved by (0.000, 0.000, 0.000); force (0.032, 0.059, -0.028); work (0.000)
H13: at (1.866, 1.746, -3.006); moved by (0.000, 0.000, 0.000); force (-0.023, 0.044, -0.017); work (0.000)
H14: at (1.861, 0.498, -1.776); moved by (0.000, 0.000, 0.000); force (-0.093, 0.000, 0.088); work (0.000)
H15: at (1.237, 3.485, -1.244); moved by (0.000, 0.000, 0.000); force (-0.076, -0.029, 0.089); work (0.000)
H16: at (-0.474, 2.701, 0.219); moved by (0.000, 0.000, 0.000); force (0.233, 1.350, -0.196); work (0.000)
H17: at (0.428, -0.200, -0.457); moved by (0.000, 0.000, 0.000); force (-1.140, 2.285, 0.822); work (0.000)
H18: at (-3.118, -0.879, 2.444); moved by (0.000, 0.000, 0.000); force (-0.008, 0.002, 0.006); work (0.000)
H19: at (-2.884, -3.622, 2.371); moved by (0.000, 0.000, 0.000); force (-0.009, 0.001, 0.008); work (0.000)
H20: at (-0.780, -4.065, 0.693); moved by (0.000, 0.000, 0.000); force (0.011, 0.011, -0.014); work (0.000)

Sum of the work: 2.207 eV. Energy above the relaxed shape: 2.688 eV

COOC(C)=O

C1: at (-0.534, 0.478, -2.036); moved by (0.174, 0.107, -0.034); force (-6.707, -0.277, 5.641); work (0.694)
O2: at (-0.144, 1.446, -1.005); moved by (0.077, 0.144, 0.043); force (-2.038, -2.039, -0.786); work (0.242)
O3: at (0.394, 0.609, -0.007); moved by (-0.238, 0.040, 0.143); force (12.338, 4.727, -7.758); work (1.928)
C4: at (-0.087, -0.052, 0.824); moved by (-0.003, -0.119, -0.078); force (-7.132, -2.003, 8.776); work (0.212)
C5: at (0.792, -0.663, 1.991); moved by (-0.078, -0.051, 0.150); force (14.751, 3.538, -20.949); work (2.237)
O6: at (-1.271, 0.144, 0.970); moved by (-0.001, -0.003, -0.046); force (-3.115, -2.195, 1.588); work (0.032)
H7: at (-1.271, 0.968, -2.558); moved by (0.031, -0.010, 0.123); force (-0.952, 1.539, -1.827); work (0.135)
H8: at (0.191, 0.066, -2.525); moved by (0.075, 0.160, 0.016); force (4.400, -2.150, -2.616); work (0.028)
H9: at (-1.414, -0.451, -1.583); moved by (-0.076, -0.074, -0.057); force (3.154, 2.559, -0.745); work (0.193)
H10: at (1.737, 0.126, 2.079); moved by (0.017, 0.095, 0.024); force (-2.555, -2.281, 0.191); work (0.128)
H11: at (0.320, -0.801, 2.653); moved by (-0.019, 0.057, -0.101); force (-11.275, -3.501, 16.070); work (0.804)
H12: at (1.235, -1.633, 1.366); moved by (-0.009, -0.109, -0.013); force (-0.867, 2.085, 2.414); work (0.125)

Sum of the work: 6.759 eV. Energy above the relaxed shape: 6.285 eV